## Conformers, computed (isolated molecules, atoms numbered as in the SMILES, hydrogens last, ±0.004 eV)

### C=CO[C@@H](/C=C\CN)Cc1ccccc1

conformer  shape                                                                                       energy above the lowest (eV)
1          C1-C2-O3-C4 -2°; C2-O3-C4-C5 159°; O3-C4-C5-C6 -145°; C5-C6-C7-N8 126°; C6-C7-N8-H24 -55°   0.000
2          C1-C2-O3-C4 178°; C2-O3-C4-C5 67°; O3-C4-C5-C6 -146°; C5-C6-C7-N8 140°; C6-C7-N8-H24 174°   0.019
3          C1-C2-O3-C4 162°; C2-O3-C4-C5 163°; O3-C4-C5-C6 -146°; C5-C6-C7-N8 138°; C6-C7-N8-H24 -68°  0.043
4          C1-C2-O3-C4 161°; C2-O3-C4-C5 162°; O3-C4-C5-C6 30°; C5-C6-C7-N8 131°; C6-C7-N8-H24 -72°    0.078
5          C1-C2-O3-C4 -1°; C2-O3-C4-C5 159°; O3-C4-C5-C6 6°; C5-C6-C7-N8 75°; C6-C7-N8-H24 -61°       0.088

### CC(=O)CCC(=O)CC(C)=O

conformer  shape                                                                                      energy above the lowest (eV)
1          C1-C2-C4-C5 -176°; C2-C4-C5-C6 62°; C4-C5-C6-O7 26°; C5-C6-C8-C9 71°; C6-C8-C9-C10 82°     0.000
2          C1-C2-C4-C5 -177°; C2-C4-C5-C6 62°; C4-C5-C6-O7 35°; C5-C6-C8-C9 -173°; C6-C8-C9-C10 -74°  0.042
3          C1-C2-C4-C5 178°; C2-C4-C5-C6 64°; C4-C5-C6-O7 37°; C5-C6-C8-C9 -171°; C6-C8-C9-C10 -73°   0.044
4          C1-C2-C4-C5 178°; C2-C4-C5-C6 -63°; C4-C5-C6-O7 -42°; C5-C6-C8-C9 62°; C6-C8-C9-C10 176°   0.047
5          C1-C2-C4-C5 153°; C2-C4-C5-C6 -67°; C4-C5-C6-O7 -2°; C5-C6-C8-C9 77°; C6-C8-C9-C10 166°    0.058

### CC(C)(C)/C=C/c1cccc([C@@H]2CO2)c1

conformer  shape                                                       energy above the lowest (eV)
1          C1-C2-C5-C6 123°; C5-C6-C7-C8 -159°; C10-C11-C12-C13 -129°  0.000
2          C1-C2-C5-C6 0°; C5-C6-C7-C8 169°; C10-C11-C12-C13 -129°     0.000
3          C1-C2-C5-C6 121°; C5-C6-C7-C8 -12°; C10-C11-C12-C13 -130°   0.004
4          C1-C2-C5-C6 123°; C5-C6-C7-C8 21°; C10-C11-C12-C13 -129°    0.004
5          C1-C2-C5-C6 122°; C5-C6-C7-C8 19°; C10-C11-C12-C13 49°      0.008

### CC(C)(C)/C=C\c1cccc([C@@H]2CO2)c1

conformer  shape                                                      energy above the lowest (eV)
1          C1-C2-C5-C6 146°; C5-C6-C7-C8 68°; C10-C11-C12-C13 47°     0.000
2          C1-C2-C5-C6 110°; C5-C6-C7-C8 -82°; C10-C11-C12-C13 -132°  0.002
3          C1-C2-C5-C6 116°; C5-C6-C7-C8 101°; C10-C11-C12-C13 -131°  0.002
4          C1-C2-C5-C6 130°; C5-C6-C7-C8 -103°; C10-C11-C12-C13 49°   0.002
5          C1-C2-C5-C6 116°; C5-C6-C7-C8 93°; C10-C11-C12-C13 48°     0.004

### Cc1nncn1[C@@](O)(c1cc(Cl)sn1)C(F)(F)F

conformer  shape                                                                                                        energy above the lowest (eV)
1          C5-N6-C7-O8 120°; N6-C7-O8-H23 139°; N6-C7-C9-C10 43°; N6-C7-C15-F16 60°; hydrogen bond O8-H···N14 2.03 Å    0.000
2          C5-N6-C7-O8 -153°; N6-C7-O8-H23 102°; N6-C7-C9-C10 79°; N6-C7-C15-F16 -55°; hydrogen bond O8-H···N14 1.98 Å  0.051
3          C5-N6-C7-O8 30°; N6-C7-O8-H23 85°; N6-C7-C9-C10 107°; N6-C7-C15-F16 62°; hydrogen bond O8-H···N14 2.20 Å     0.070

### O[C@@H]1CCCCC[C@@H](Cc2csc3ccccc23)S1

conformer  shape                                                     energy above the lowest (eV)
1          H20-O1-C2-C3 177°; C7-C8-C9-C10 -67°; C8-C9-C10-C11 109°  0.000
2          H20-O1-C2-C3 179°; C7-C8-C9-C10 65°; C8-C9-C10-C11 -84°   0.002
3          H20-O1-C2-C3 166°; C7-C8-C9-C10 -168°; C8-C9-C10-C11 82°  0.047